Proton affinities (calculated, gas phase, 298.15 K, ±0.03 eV)

**c1ccc(OCC2NCC3NCCC32)nc1**

ion formed,atom,proton affinity (eV)
c1ccc(OCC2[NH2+]CC3NCCC32)nc1,N,10.591
c1ccc(OCC2NCC3NCCC32)[nH+]c1,N,10.452
c1ccc(OCC2NCC3[NH2+]CCC23)nc1,N,10.360

**c1ccc(OCn2nnnc2Oc2cccc3oncc23)cc1**

ion formed,atom,proton affinity (eV)
c1ccc(OCn2nn[nH+]c2Oc2cccc3oncc23)cc1,N,9.235
c1ccc(OCn2n[nH+]nc2Oc2cccc3oncc23)cc1,N,9.149
c1ccc(OCn2nnnc2Oc2cccc3o[nH+]cc23)cc1,N,9.122
c1ccc(OCn2[nH+]nnc2Oc2cccc3oncc23)cc1,N,8.659
c1ccc([OH+]Cn2nnnc2Oc2cccc3oncc23)cc1,O,7.847
c1ccc(OCn2nnnc2[OH+]c2cccc3oncc23)cc1,O,7.287

**c1ccc(Oc2cccc3c2CC3)cc1**

ion formed,atom,proton affinity (eV)
c1ccc([OH+]c2cccc3c2CC3)cc1,O,8.179

**c1ccc(SCC2CN2)cc1**

ion formed,atom,proton affinity (eV)
c1ccc(SCC2C[NH2+]2)cc1,N,9.797
c1ccc([SH+]CC2CN2)cc1,S,9.042